Bonds broken and formed (calculated, isolated molecules, 298.15 K, bond dissociation enthalpies in kcal/mol, ±0.5 kcal/mol)

CCN1CCCCC1=O + hydrogen chloride (Cl) -> CC(Cl)N1CCCCC1=O + hydrogen ([H][H])
Broken: C-H in CCN1CCCCC1=O 94.2, Cl-H in hydrogen chloride (Cl) 103.0
Formed: C-Cl in CC(Cl)N1CCCCC1=O 80.8, H-H in hydrogen ([H][H]) 104.1
ΔH = 197.2 - 184.9 = 12.3 kcal/mol

CC#Cc1cccc(C)c1 + chloromethane (CCl) -> methane (C) + Cc1cccc(C#CCCl)c1
Broken: H-C in CC#Cc1cccc(C)c1 88.2, C-Cl in chloromethane (CCl) 83.6
Formed: H-C in methane (C) 104.7, C-Cl in Cc1cccc(C#CCCl)c1 67.0
ΔH = 171.8 - 171.7 = 0.1 kcal/mol

CC(=O)NC(C)CCN + chlorine (ClCl) -> CC(CCN)NC(=O)CCl + hydrogen chloride (Cl)
Broken: C-H in CC(=O)NC(C)CCN 98.5, Cl-Cl in chlorine (ClCl) 57.8
Formed: C-Cl in CC(CCN)NC(=O)CCl 80.6, H-Cl in hydrogen chloride (Cl) 103.0
ΔH = 156.3 - 183.6 = -27.3 kcal/mol